A relaxed molecule: calculated positions (Å); atoms in no particular order

atom  x (Å)   y (Å)   z (Å)
C1    -0.595  0.693   2.248
C2    1.070   -1.042  0.016
H3    2.255   -1.037  1.730
C4    1.445   -0.544  1.204
H5    -0.500  0.416   -0.439
N6    -0.258  -0.971  -1.957
C7    -1.302  -0.300  -2.723
H8    -0.087  0.800   -3.908
H9    -1.703  0.561   -2.179
C10   0.463   0.575   3.309
H11   0.571   -0.384  3.794
N12   -0.850  0.146   -4.021
H13   1.563   -1.916  -0.389
H14   -2.111  -1.016  -2.871
H15   0.652   1.431   3.938
H16   -0.480  -0.641  -4.538
H17   1.287   1.601   1.552
H18   -1.121  1.630   2.154
C19   0.860   0.656   1.863
C20   0.024   -0.466  -0.819
H21   -1.182  -0.188  2.032

Bonds of each atom but hydrogen, with their lengths:
C1: C10 1.503, H18 1.079, C19 1.506, H21 1.080
C2: C4 1.342, H13 1.082, C20 1.457
C4: C2 1.342, H3 1.084, C19 1.489
N6: C7 1.458, C20 1.277
C7: N6 1.458, H9 1.095, N12 1.445, H14 1.090
C10: C1 1.503, H11 1.080, H15 1.079, C19 1.502
N12: C7 1.445, H8 1.011, H16 1.012
C19: C1 1.506, C4 1.489, C10 1.502, H17 1.083
C20: C2 1.457, H5 1.094, N6 1.277

Double bonds: C2=C4, N6=C20

N6=C20 E: C7 and C2 on opposite sides
C2=C4 Z: C20 and C19 on the same side

SMILES: NC/N=C/C=C\C1CC1

Atoms in the order of the SMILES: N12, C7, N6, C20, C2, C4, C19, C1, C10